**Conformers, calculated (isolated molecules, atoms numbered as in the SMILES, hydrogens last, from a machine-learned potential, ±0.1 kcal/mol)**

N#C[C@H]1CCCCN1C(F)(F)F

conformer	shape	ΔE (kcal/mol)
1	C7-N8-C9-F10 60°; C2 on C3 axial; C9 on N8 equatorial	0.00
2	C7-N8-C9-F10 -69°; C2 on C3 axial; C9 on N8 axial	1.90
3	C7-N8-C9-F10 -68°; C2 on C3 equatorial; C9 on N8 equatorial	4.03
4	C7-N8-C9-F10 74°; C2 on C3 equatorial; C9 on N8 axial	5.93
5	C7-N8-C9-F10 -61°	6.45

N#C[C@H]1CCCCc2c1ncn2C(F)(F)F

conformer	shape	ΔE (kcal/mol)
1	C11-N12-C13-F14 -123°	0.00
2	C11-N12-C13-F14 8°	1.29
3	C11-N12-C13-F14 -117°	2.63
4	C11-N12-C13-F14 110°	3.49

N#C[C@H]1CCCN1CSc1ccccc1

conformer	shape	ΔE (kcal/mol)
1	C6-N7-C8-S9 -60°; N7-C8-S9-C10 -85°; C8-S9-C10-C11 -52°	0.00
2	C6-N7-C8-S9 -61°; N7-C8-S9-C10 85°; C8-S9-C10-C11 -127°	0.42
3	C6-N7-C8-S9 -165°; N7-C8-S9-C10 -84°; C8-S9-C10-C11 128°	1.38
4	C6-N7-C8-S9 -69°; N7-C8-S9-C10 87°; C8-S9-C10-C11 -126°	2.16

N#C[C@H]1CCCN[C@H](C(N)=O)C1

conformer	shape	ΔE (kcal/mol)
1	N7-C8-C9-N10 17°; C8-C9-N10-H22 175°	0.00
2	N7-C8-C9-N10 179°; C8-C9-N10-H22 -173°; hydrogen bond N7-H···O11 2.11 Å	2.95
3	N7-C8-C9-N10 11°; C8-C9-N10-H22 176°	3.27
4	N7-C8-C9-N10 21°; C8-C9-N10-H22 174°	3.72

N#C[C@H]1CCCNC1

conformer	shape	ΔE (kcal/mol)
1	C2 on C3 axial	0.00
2	C2 on C3 equatorial	0.62
3	differs in other angles	6.17
4	differs in other angles	6.57

N#C[C@H]1CCCO[C@]1(Cl)CCCc1ccc(C(F)F)nc1

conformer	shape	ΔE (kcal/mol)
1	O7-C8-C10-C11 62°; C8-C10-C11-C12 -71°; C10-C11-C12-C13 -55°; C11-C12-C13-C14 -66°; C15-C16-C17-F18 -65°; C2 on C3 equatorial; Cl9 on C8 axial; C10 on C8 equatorial	0.00
2	O7-C8-C10-C11 53°; C8-C10-C11-C12 174°; C10-C11-C12-C13 178°; C11-C12-C13-C14 -92°; C15-C16-C17-F18 -72°; C2 on C3 equatorial; Cl9 on C8 axial; C10 on C8 equatorial	0.12
3	O7-C8-C10-C11 -62°; C8-C10-C11-C12 176°; C10-C11-C12-C13 -65°; C11-C12-C13-C14 101°; C15-C16-C17-F18 -72°; C2 on C3 equatorial; Cl9 on C8 axial; C10 on C8 equatorial	0.34
4	O7-C8-C10-C11 -59°; C8-C10-C11-C12 177°; C10-C11-C12-C13 66°; C11-C12-C13-C14 -96°; C15-C16-C17-F18 -80°; C2 on C3 equatorial; Cl9 on C8 axial; C10 on C8 equatorial	0.57
5	O7-C8-C10-C11 177°; C8-C10-C11-C12 -173°; C10-C11-C12-C13 -65°; C11-C12-C13-C14 -72°; C15-C16-C17-F18 -57°; C2 on C3 equatorial; Cl9 on C8 axial; C10 on C8 equatorial	0.93